Reaction thermochemistry (calculated, gas phase, 298.15 K, from a machine-learned potential, ±3 kJ/mol)

reaction	ΔH (kJ/mol)	Gibbs energy of reaction (kJ/mol)
CS(=O)(=O)CC(=O)NCC=O + methylamine (CN) -> CN=CCNC(=O)CS(C)(=O)=O + water (O)	-23.2	-17.0